Effects of one substituent (calculated, gas phase, 298.15 K, ±0.02 eV):

Bond dissociation enthalpy:

{"substituent": "dihydroxyboryl", "molecule": "O=C(O)CC(CB(O)O)C(=O)O", "product": "O=C(O)C[CH]CB(O)O + O=[C]O", "bond_dissociation_enthalpy_ev": 3.825}
{"substituent": "fluoro", "molecule": "O=C(O)CC(CF)C(=O)O", "product": "O=C(O)C[CH]CF + O=[C]O", "bond_dissociation_enthalpy_ev": 3.975}
{"substituent": "dimethylamino", "molecule": "CN(C)CC(CC(=O)O)C(=O)O", "product": "CN(C)C[CH]CC(=O)O + O=[C]O", "bond_dissociation_enthalpy_ev": 3.948}
{"substituent": "carboxy", "molecule": "O=C(O)CC(CC(=O)O)C(=O)O", "product": "O=C(O)C[CH]CC(=O)O + O=[C]O", "bond_dissociation_enthalpy_ev": 3.976}
{"substituent": "allyl", "molecule": "C=CCCC(CC(=O)O)C(=O)O", "product": "C=CCC[CH]CC(=O)O + O=[C]O", "bond_dissociation_enthalpy_ev": 3.983}

{"substituent": "cyano", "molecule": "CC(=O)OCCCCC#N", "product": "[CH2]COC(C)=O + [CH2]CC#N", "bond_dissociation_enthalpy_ev": 4.004}
{"substituent": "ethynyl", "molecule": "C#CCCCCOC(C)=O", "product": "C#CC[CH2] + [CH2]COC(C)=O", "bond_dissociation_enthalpy_ev": 3.969}
{"substituent": "methoxy", "molecule": "COCCCCOC(C)=O", "product": "[CH2]COC + [CH2]COC(C)=O", "bond_dissociation_enthalpy_ev": 3.966}
{"substituent": "amino", "molecule": "CC(=O)OCCCCN", "product": "[CH2]COC(C)=O + [CH2]CN", "bond_dissociation_enthalpy_ev": 3.928}
{"substituent": "aminomethyl", "molecule": "CC(=O)OCCCCCN", "product": "[CH2]COC(C)=O + [CH2]CCN", "bond_dissociation_enthalpy_ev": 3.899}

Deprotonation enthalpy:

{"substituent": "4-methoxyphenyl", "molecule": "COc1ccc(C(O)C(=O)CCC(=O)O)cc1", "product": "COc1ccc(C(O)C(=O)[CH-]CC(=O)O)cc1", "deprotonation_enthalpy_ev": 15.162}
{"substituent": "H", "molecule": "O=C(O)CCC(=O)CO", "product": "O=C(O)C[CH-]C(=O)CO", "deprotonation_enthalpy_ev": 14.598}
{"substituent": "carboxymethyl", "molecule": "O=C(O)CCC(=O)C(O)CC(=O)O", "product": "O=C(O)C[CH-]C(=O)C(O)CC(=O)O", "deprotonation_enthalpy_ev": 14.396}
{"substituent": "acetyl", "molecule": "CC(=O)C(O)C(=O)CCC(=O)O", "product": "CC(=O)C(O)C(=O)[CH-]CC(=O)O", "deprotonation_enthalpy_ev": 15.002}
{"substituent": "dihydroxyboryl", "molecule": "O=C(O)CCC(=O)C(O)B(O)O", "product": "O=C(O)C[CH-]C(=O)C(O)B(O)O", "deprotonation_enthalpy_ev": 14.544}